# Calculated heats of reaction (isolated molecules, 298.15 K, ±0.7 kcal/mol)

reaction	type	heat of reaction (kcal/mol)
O=C(C=CC(O)Cl)C1CC1 + O (water) → O=C(C(O)CC(O)Cl)C1CC1	addition of water to the C=C bond	-15.3
O=C(C=CC(O)Cl)C1CC1 + CO (methanol) → COC(O)(C=CC(O)Cl)C1CC1	addition of methanol to the carbonyl group	-5.0
O=C(C=CC(O)Cl)C1CC1 + Cl (hydrogen chloride) → O=C(C(Cl)CC(O)Cl)C1CC1	addition of hydrogen chloride to the C=C bond	-14.0
O=C(C=CC(O)Cl)C1CC1 + [H][H] (hydrogen) → O=C(CCC(O)Cl)C1CC1	hydrogenation of the C=C bond	-31.8
O=C(C=CC(O)Cl)C1CC1 + [H][H] (hydrogen) → CC(C)C(=O)C=CC(O)Cl	opening of the three-membered ring with hydrogen	-33.9
O=C(C=CC(O)Cl)C1CC1 + C (methane) → CC1CC1 (methylcyclopropane) + O=CC=CC(O)Cl	exchange of groups with methane	12.3
O=C(C=CC(O)Cl)C1CC1 + O (water) → OC(Cl)C=CC(O)(O)C1CC1	hydration of the carbonyl group	-0.5
O=C(C=CC(O)Cl)C1CC1 + ClCl (chlorine) → O=C(C=CC(O)Cl)C1CC1Cl + Cl (hydrogen chloride)	chlorination of a saturated carbon	-26.9
COC(=O)C1CCC1C=O + NO (hydroxylamine) → COC(=O)C1CCC1C=NO + O (water)	oxime formation	-13.1
COC(=O)C1CCC1C=O + OO (hydrogen peroxide) → COC(=O)C1CCC1C(=O)O + O (water)	oxidation of the C(=O)-H group with hydrogen peroxide	-88.6
COC(=O)C1CCC1C=O + [H][H] (hydrogen) → CCC(CC=O)C(=O)OC	opening of the four-membered ring with hydrogen	-33.1
COC(=O)C1CCC1C=O + C#N (hydrogen cyanide) → COC(=O)C1CCC1C(O)C#N	addition of hydrogen cyanide to the carbonyl group	-16.6
COC(=O)C1CCC1C=O + CN (methylamine) → CN=CC1CCC1C(=O)OC + O (water)	imine formation with methylamine	-5.3
COC(=O)C1CCC1C=O + ClCl (chlorine) → COC(=O)C1C(Cl)CC1C=O + Cl (hydrogen chloride)	chlorination of a saturated carbon	-30.5
COC(=O)C1CCC1C=O + [H][H] (hydrogen) → COC(=O)C1CCC1CO	hydrogenation of the C=O bond	-18.9
COC(=O)C1CCC1C=O + O (water) → CO (methanol) + O=CC1CCC1C(=O)O	hydrolysis of the C(=O)-O bond	5.0
C[Si](C)(C)n1cc(O)nn1 + ClCl (chlorine) → C[Si](C)(C)n1nnc(O)c1Cl + Cl (hydrogen chloride)	chlorination of the aromatic ring	-24.8
C[Si](C)(C)n1cc(O)nn1 + O[N+](=O)[O-] (nitric acid) → C[Si](C)(C)n1nnc(O)c1[N+](=O)[O-] + O (water)	nitration of the aromatic ring with nitric acid	-27.0
C[Si](C)(C)n1cc(O)nn1 + ClCl (chlorine) → C[Si](C)(CCl)n1cc(O)nn1 + Cl (hydrogen chloride)	chlorination of a saturated carbon	-24.7
COC1CC(N(C)C)C(=O)O1 + ClCl (chlorine) → COC1CC(Cl)(N(C)C)C(=O)O1 + Cl (hydrogen chloride)	chlorination of a saturated carbon	-33.2
COC1CC(N(C)C)C(=O)O1 + ClCl (chlorine) → COC1OC(=O)C(N(C)C)C1Cl + Cl (hydrogen chloride)	chlorination of a saturated carbon	-26.8
CCCC(=O)CC(C)(C)C + C (methane) → CC(C)(C)C (neopentane) + CCCC(C)=O	exchange of groups with methane	1.3
CCCC(=O)CC(C)(C)C + ClCl (chlorine) → CC(C)(C)CC(=O)CCCCl + Cl (hydrogen chloride)	chlorination of a saturated carbon	-30.1
CCCC(=O)CC(C)(C)C + ClCl (chlorine) → CC(Cl)CC(=O)CC(C)(C)C + Cl (hydrogen chloride)	chlorination of a saturated carbon	-31.5
CCCC(=O)CC(C)(C)C + O (water) → CCCC(O)(O)CC(C)(C)C	hydration of the carbonyl group	-1.8
CCCC(=O)CC(C)(C)C + CO (methanol) → CCCC(O)(CC(C)(C)C)OC	addition of methanol to the carbonyl group	-5.0
CCCC(=O)CC(C)(C)C + NO (hydroxylamine) → CCCC(CC(C)(C)C)=NO + O (water)	oxime formation	-10.0
CCCC(=O)CC(C)(C)C + CN (methylamine) → CCCC(CC(C)(C)C)=NC + O (water)	imine formation with methylamine	1.4
CCCC(=O)CC(C)(C)C + C (methane) → CCC(C)(C)C + CCCC=O	exchange of groups with methane	9.7
CC(=O)CN(C)C(=O)CCO + CN (methylamine) → CN=C(C)CN(C)C(=O)CCO + O (water)	imine formation with methylamine	-0.1
CC(=O)CN(C)C(=O)CCO → C=CC(=O)N(C)CC(C)=O + O (water)	loss of water	12.9
CC(=O)CN(C)C(=O)CCO + [H][H] (hydrogen) → CC(O)CN(C)C(=O)CCO	hydrogenation of the C=O bond	-13.4
CC(=O)CN(C)C(=O)CCO + O (water) → CN(CC(C)(O)O)C(=O)CCO	hydration of the carbonyl group	-8.1
CC(=O)CN(C)C(=O)CCO + ClCl (chlorine) → CC(=O)C(Cl)N(C)C(=O)CCO + Cl (hydrogen chloride)	chlorination of a saturated carbon	-27.3
CC(=O)CN(C)C(=O)CCO + C (methane) → CC(C)=O (acetone) + CN(C)C(=O)CCO	exchange of groups with methane	4.3
CC(=O)CN(C)C(=O)CCO → CC(=O)CN(C)C(=O)CC=O + [H][H] (hydrogen)	loss of hydrogen from the alcohol	21.2
CC(=O)CN(C)C(=O)CCO + NO (hydroxylamine) → CC(CN(C)C(=O)CCO)=NO + O (water)	oxime formation	-9.6